Calculated deprotonation enthalpies (isolated molecules, 298.15 K, from a machine-learned potential, ±2 kJ/mol)

C#CCc1ccccn1

ion formed	atom	deprotonation enthalpy (kJ/mol)
[C-]#CCc1ccccn1	C	1568

C#CCc1cccnc1

ion formed	atom	deprotonation enthalpy (kJ/mol)
[C-]#CCc1cccnc1	C	1556

C#CCc1cccnc1-c1ccc(OC)cc1

ion formed	atom	deprotonation enthalpy (kJ/mol)
[C-]#CCc1cccnc1-c1ccc(OC)cc1	C	1554

C#CCc1cccnc1-c1ccncc1

ion formed	atom	deprotonation enthalpy (kJ/mol)
[C-]#CCc1cccnc1-c1ccncc1	C	1542

C#CCc1cccnc1C#CC

ion formed	atom	deprotonation enthalpy (kJ/mol)
[C-]#CCc1cccnc1C#CC	C	1553